# Bonds broken and formed (calculated, gas phase, 298.15 K, bond dissociation enthalpies in kJ/mol, ±2 kJ/mol)

NCC(C(=O)NCCl)C(F)(F)F + O -> NCC(O)C(F)(F)F + O=CNCCl; broken C-C in NCC(C(=O)NCCl)C(F)(F)F 375, O-H in O 496; formed C-O in NCC(O)C(F)(F)F 412, C-H in O=CNCCl 394; ΔH 871 - 806 = 65 kJ/mol